Computed conformers of Nc1ccc([C@@H](C=O)/C=C/C(F)(F)F)cc1 (isolated molecules, atoms numbered as in the SMILES, hydrogens last, from a machine-learned potential, ±0.004 eV)

conformer: shape | energy above the lowest (eV)
- 1: H17-N1-C2-C3 26°; C4-C5-C6-C7 128°; C5-C6-C7-O8 125°; C5-C6-C9-C10 9°; C9-C10-C11-F12 -2° | 0.000
- 2: H17-N1-C2-C3 -25°; C4-C5-C6-C7 125°; C5-C6-C7-O8 125°; C5-C6-C9-C10 15°; C9-C10-C11-F12 122° | 0.002
- 3: H17-N1-C2-C3 26°; C4-C5-C6-C7 128°; C5-C6-C7-O8 115°; C5-C6-C9-C10 114°; C9-C10-C11-F12 -1° | 0.031
- 4: H17-N1-C2-C3 158°; C4-C5-C6-C7 -55°; C5-C6-C7-O8 113°; C5-C6-C9-C10 114°; C9-C10-C11-F12 -1° | 0.034